**Calculated bond dissociation enthalpy by substituent (gas phase, 298.15 K, from a machine-learned potential, ±0.02 eV)**

substituent: molecule, product, bond dissociation enthalpy (eV)
acetyl: CC(=O)C(O)C(=O)OCCO, CC(=O)[CH]O + O=[C]OCCO, 3.187
nitro: O=C(OCCO)C(O)[N+](=O)[O-], O=[C]OCCO + O=[N+]([O-])[CH]O, 3.293
cyano: N#CC(O)C(=O)OCCO, N#C[CH]O + O=[C]OCCO, 3.393
phenyl: O=C(OCCO)C(O)c1ccccc1, O=[C]OCCO + O[CH]c1ccccc1, 3.448
mercapto: O=C(OCCO)C(O)S, O=[C]OCCO + O[CH]S, 3.692
methylthio: CSC(O)C(=O)OCCO, CS[CH]O + O=[C]OCCO, 3.730
dimethylamino: CN(C)C(O)C(=O)OCCO, CN(C)[CH]O + O=[C]OCCO, 3.780
trifluoromethyl: O=C(OCCO)C(O)C(F)(F)F, O=[C]OCCO + O[CH]C(F)(F)F, 3.789
cyclopropyl: O=C(OCCO)C(O)C1CC1, O=[C]OCCO + O[CH]C1CC1, 3.870
hydroxymethyl: O=C(OCCO)C(O)CO, O=[C]OCCO + O[CH]CO, 3.904
methyl: CC(O)C(=O)OCCO, C[CH]O + O=[C]OCCO, 3.908
fluoro: O=C(OCCO)C(O)F, O=[C]OCCO + O[CH]F, 3.922

dimethylphosphino: COC(=O)c1ccc(P(C)C)cc1, COC(=O)c1[c]cc(P(C)C)cc1 + [H], 4.914
methoxy: COC(=O)c1ccc(OC)cc1, COC(=O)c1[c]cc(OC)cc1 + [H], 4.921
vinyl: C=Cc1ccc(C(=O)OC)cc1, C=Cc1c[c]c(C(=O)OC)cc1 + [H], 4.927
methylthio: COC(=O)c1ccc(SC)cc1, COC(=O)c1[c]cc(SC)cc1 + [H], 4.929
dimethylphosphoryl: COC(=O)c1ccc(P(C)(C)=O)cc1, COC(=O)c1[c]cc(P(C)(C)=O)cc1 + [H], 4.931
2-oxopropyl: COC(=O)c1ccc(CC(C)=O)cc1, COC(=O)c1[c]cc(CC(C)=O)cc1 + [H], 4.932
carbamoyl: COC(=O)c1ccc(C(N)=O)cc1, COC(=O)c1[c]cc(C(N)=O)cc1 + [H], 4.938
formyl: COC(=O)c1ccc(C=O)cc1, COC(=O)c1[c]cc(C=O)cc1 + [H], 4.938
ethynyl: C#Cc1ccc(C(=O)OC)cc1, C#Cc1c[c]c(C(=O)OC)cc1 + [H], 4.940
chloro: COC(=O)c1ccc(Cl)cc1, COC(=O)c1[c]cc(Cl)cc1 + [H], 4.940
acetyl: COC(=O)c1ccc(C(C)=O)cc1, COC(=O)c1[c]cc(C(C)=O)cc1 + [H], 4.943
nitrooxy: COC(=O)c1ccc(O[N+](=O)[O-])cc1, COC(=O)c1[c]cc(O[N+](=O)[O-])cc1 + [H], 4.953

amino: CCOC(=O)c1cccc(N)c1, C[CH]OC(=O)c1cccc(N)c1 + [H], 4.228
ethyl: CCOC(=O)c1cccc(CC)c1, C[CH]OC(=O)c1cccc(CC)c1 + [H], 4.230
methyl: CCOC(=O)c1cccc(C)c1, C[CH]OC(=O)c1cccc(C)c1 + [H], 4.231
methoxy: CCOC(=O)c1cccc(OC)c1, C[CH]OC(=O)c1cccc(OC)c1 + [H], 4.231
vinyl: C=Cc1cccc(C(=O)OCC)c1, C=Cc1cccc(C(=O)O[CH]C)c1 + [H], 4.232
H: CCOC(=O)c1ccccc1, C[CH]OC(=O)c1ccccc1 + [H], 4.233
acetamido: CCOC(=O)c1cccc(NC(C)=O)c1, C[CH]OC(=O)c1cccc(NC(C)=O)c1 + [H], 4.233
hydroxymethyl: CCOC(=O)c1cccc(CO)c1, C[CH]OC(=O)c1cccc(CO)c1 + [H], 4.233
acetoxy: CCOC(=O)c1cccc(OC(C)=O)c1, C[CH]OC(=O)c1cccc(OC(C)=O)c1 + [H], 4.236
acetyl: CCOC(=O)c1cccc(C(C)=O)c1, C[CH]OC(=O)c1cccc(C(C)=O)c1 + [H], 4.237
trifluoromethyl: CCOC(=O)c1cccc(C(F)(F)F)c1, C[CH]OC(=O)c1cccc(C(F)(F)F)c1 + [H], 4.241
nitro: CCOC(=O)c1cccc([N+](=O)[O-])c1, C[CH]OC(=O)c1cccc([N+](=O)[O-])c1 + [H], 4.245